Reaction enthalpies from bond strengths, computed (isolated molecules, 298.15 K, bond dissociation enthalpies in kcal/mol, from a machine-learned potential, ±0.6 kcal/mol)

ClC1C=C(c2ccncc2)C1 + bromine (BrBr) -> ClC1(Br)C=C(c2ccncc2)C1 + hydrogen bromide (Br)
Broken: C-H in ClC1C=C(c2ccncc2)C1 85.2, Br-Br in bromine (BrBr) 46.0
Formed: C-Br in ClC1(Br)C=C(c2ccncc2)C1 53.6, H-Br in hydrogen bromide (Br) 87.2
ΔH = 131.2 - 140.8 = -9.6 kcal/mol